## Bond dissociation enthalpies, computed (isolated molecules, 298.15 K, some bonds left out, machine-learned potential, ±0.5 kcal/mol)

### CC(CCO)CC(F)(F)F

bond: radicals formed; bond dissociation enthalpy (kcal/mol)
C-C: [CH2]C(C)CC(F)(F)F + [CH2]O; 86.3
C-C: C[CH]CC(F)(F)F + [CH2]CO; 87.1
C-C: [CH3] + OCC[CH]CC(F)(F)F; 87.3
C-C: C[CH]CCO + [CH2]C(F)(F)F; 90.1
C-O: [CH2]CC(C)CC(F)(F)F + [OH]; 93.4
C-H: CC(C[CH]O)CC(F)(F)F + [H]; 94.4
C-H: C[C](CCO)CC(F)(F)F + [H]; 95.8
C-H: CC([CH]CO)CC(F)(F)F + [H]; 99.9
C-C: [CH2]C(C)CCO + F[C](F)F; 100.5
C-H: CC([CH]C(F)(F)F)CCO + [H]; 101.4
C-H: [CH2]C(CCO)CC(F)(F)F + [H]; 102.1
O-H: CC(CC[O])CC(F)(F)F + [H]; 105.2
C-F: CC(CCO)C[C](F)F + [F]; 126.8

### CC(CCO)CC(N)=O

C-C: C[CH]CCO + [CH2]C(N)=O; 87.9
C-C: [CH3] + NC(=O)C[CH]CCO; 88.3
C-C: [CH2]C(C)CC(N)=O + [CH2]O; 89.7
C-C: [CH2]C(C)CCO + N[C]=O; 90.7
C-C: C[CH]CC(N)=O + [CH2]CO; 91.2
C-H: CC([CH]C(N)=O)CCO + [H]; 93.2
C-H: CC(C[CH]O)CC(N)=O + [H]; 94.6
C-O: [CH2]CC(C)CC(N)=O + [OH]; 96.8
C-H: C[C](CCO)CC(N)=O + [H]; 97.4
C-H: CC([CH]CO)CC(N)=O + [H]; 99.4
C-N: CC(C[C]=O)CCO + [NH2]; 100.7
C-H: [CH2]C(CCO)CC(N)=O + [H]; 101.8
O-H: CC(CC[O])CC(N)=O + [H]; 107.8
N-H: CC(CCO)CC([NH])=O + [H]; 113.5

### CC(CCO)CCO

C-C: [CH3] + OCC[CH]CCO; 85.3
C-C: [CH2]C(C)CCO + [CH2]O; 86.4
C-C: C[CH]CCO + [CH2]CO; 87.7
C-O: [CH2]CC(C)CCO + [OH]; 94.3
C-H: CC(C[CH]O)CCO + [H]; 95.9
C-H: CC([CH]CO)CCO + [H]; 97.4
C-H: [CH2]C(CCO)CCO + [H]; 101.2
O-H: CC(CC[O])CCO + [H]; 105.6